Geometry (calculated, gas phase, Å, at the energy minimum):

CCCN(C)[C@H](c1nnsn1)c1cnc(O)[nH]1, C9H14N6OS:

31
CCCN(C)[C@H](c1nnsn1)c1cnc(O)[nH]1 C9H14N6OS
H -1.0294 2.0397 0.0586
N -2.2989 -1.8822 1.1117
H 1.0868 -0.7271 -4.1709
N -3.5608 -0.5137 -0.4721
C -0.2538 -0.4795 0.9829
H 0.4410 0.6574 3.7264
C 1.9482 -0.0638 0.1190
H 2.3171 -1.5867 -2.1598
H 2.5324 0.0312 -0.7923
H -0.4617 -2.0588 -1.0264
H -0.6998 4.8091 2.2865
H 1.1084 -2.7201 -2.6985
N -0.6494 2.0008 0.9893
H 1.9447 0.8988 0.6230
N -0.0894 2.6294 3.0435
C -0.5271 3.0091 1.8759
C -1.6648 -0.8454 0.6046
H 1.0546 -2.5235 -0.2553
C 0.0782 1.2591 2.9117
H 0.0851 -1.2260 1.7165
C 0.6493 -0.6694 -3.1755
S -3.7785 -1.8662 0.4565
O -0.8454 4.2582 1.5110
H 2.4405 -0.7983 0.7745
H -0.4294 -0.7989 -3.2701
N 0.5874 -0.4579 -0.2173
C -0.2636 0.8490 1.6584
C 0.5777 -1.7569 -0.8880
H 0.8222 0.3292 -2.7791
N -2.3618 -0.0666 -0.2860
C 1.2403 -1.7299 -2.2585

Rotational constants (GHz): 0.481, 0.348, 0.250

CCCN(C)[C@]1(CO)CN1, C7H16N2O:

26
CCCN(C)[C@]1(CO)CN1 C7H16N2O
H -1.8035 0.9810 -1.0780
C -0.8058 0.7639 -1.4751
H 1.2965 2.7132 -1.0078
H 2.2690 0.5092 -0.8205
H -1.0156 -4.2117 -0.6016
H -0.1269 0.4575 2.3935
N -0.5984 2.1214 1.1106
H -1.8012 -3.2574 0.6520
H -1.3867 -1.8987 -1.4181
H 1.9858 2.8681 0.6128
C -0.4159 -0.9073 0.2356
C 0.3358 1.3041 1.9109
H 0.3363 -2.2071 -1.2849
C -0.8867 -3.3632 0.0679
H -0.8842 0.0258 -2.2682
H -0.4056 1.6771 -1.9101
H 1.0985 1.8059 2.4910
O 2.6967 1.2939 -0.4538
H -1.3758 -0.7042 0.7357
C -0.5826 -2.0887 -0.7070
C 0.4688 1.3658 0.4435
C 1.6270 2.1514 -0.1260
N 0.0970 0.2836 -0.4326
H 0.3048 -1.1859 1.0047
H -0.0771 -3.6011 0.7581
H -0.3499 3.1035 1.1674

Rotational constants (GHz): 1.971, 0.781, 0.726

CCCN(C)[C@H]1CCS[C@H]1NOC[C@H](C)c1cc[nH]n1, C14H26N4OS:

46
CCCN(C)[C@H]1CCS[C@H]1NOC[C@H](C)c1cc[nH]n1 C14H26N4OS
N 3.0768 -1.1068 1.5589
C 4.3298 0.6529 0.8866
H -2.7050 1.0564 -2.3684
H 1.6991 1.5269 -0.7909
C -3.1722 0.6289 -1.4858
H 0.9249 2.8656 1.7847
H -1.7130 -0.5263 -3.5496
C 3.0483 0.1913 1.2615
H -1.9529 2.0638 0.9482
C 0.0975 -1.6756 -3.2637
H -2.4072 -1.9052 -1.7618
N -2.1899 -0.0970 -0.6943
S 0.2365 -2.9978 -2.0221
C 1.7484 0.9309 1.2862
C -3.3245 0.4692 1.4627
H -4.1989 0.9660 1.0398
H 4.6198 1.6465 0.5968
N 4.3579 -1.4728 1.3746
H -2.0470 -1.1778 1.0618
C -1.6179 -1.1848 -1.4842
H 4.6231 -2.4240 1.5445
H 0.0884 1.3196 -0.0435
H -1.3732 1.0043 2.2240
C -0.9614 -0.6752 -2.7760
H -3.6309 -1.3073 0.2760
H -0.4924 0.2836 -2.5648
C 5.1440 -0.4526 0.9736
H -3.6755 -0.0332 2.3664
H -3.5851 1.4487 -0.9032
H 0.9817 -1.8341 0.5647
H 6.1949 -0.5875 0.7891
H 1.0831 0.3873 1.9576
H -0.1843 -2.1404 -4.2054
H 2.3086 2.3992 2.7788
C -2.8078 -0.6144 0.5248
C 1.8947 2.3674 1.7724
N 0.2904 -1.2257 0.1292
H -2.6320 2.1960 2.5735
C -0.5687 -2.0134 -0.7209
H 1.0640 -1.1936 -3.3814
O 1.0803 -0.3632 -0.6948
C 1.1051 0.9232 -0.1006
C -2.2614 1.4963 1.8250
H -4.0047 -0.0180 -1.8092
H -1.0461 -2.7359 -0.0580
H 2.5547 2.9384 1.1175

Rotational constants (GHz): 0.414, 0.227, 0.170

CCCN(C)[C@H]1CCS[C@H]1NOC[C@@H](C)c1cc[nH]n1, C14H26N4OS:

46
CCCN(C)[C@H]1CCS[C@H]1NOC[C@@H](C)c1cc[nH]n1 C14H26N4OS
H 0.8957 -1.4700 1.7623
H 2.1624 3.6245 1.2528
C -1.5521 -3.7574 -0.5417
H -1.1701 1.9132 2.2598
H 0.7887 2.6228 3.0154
H 0.1494 2.1532 -0.9273
C -0.6884 1.0211 1.8622
H -1.3047 0.6316 1.0579
H 2.3681 0.3123 1.0132
C 1.4420 1.9874 2.4138
C 3.3995 3.4475 3.0155
H 3.2367 2.2404 1.2450
S 1.9148 -0.8707 -1.6935
H -1.0909 -4.7062 -0.3311
H -1.6887 1.0491 -3.0549
H -0.7164 -0.4375 -3.0514
H -4.2786 -1.6254 -3.2377
H -3.3457 -0.0251 -1.5601
C -2.6777 -0.6496 -2.1560
C -3.3764 -1.0556 -3.4515
H 2.6560 -2.1182 0.2358
H -2.7230 -1.6772 -4.0647
H 3.8386 2.6705 3.6419
C 1.3396 0.3415 0.6375
N 0.3196 1.3212 -1.4917
C -1.4310 0.1581 -2.4768
H 4.2099 4.0654 2.6326
N -2.3187 -3.1222 0.3717
C 1.4670 0.6808 -0.8694
C -1.5370 -2.9561 -1.6589
H -0.2247 -1.1447 0.4237
O -0.8518 0.5356 -1.2395
H -0.6417 0.2737 2.6670
H -3.6525 -0.1774 -4.0348
H 2.7747 4.0736 3.6531
C 2.5836 2.8394 1.8834
N -2.8127 -1.9533 -0.0792
N 0.6274 1.3967 1.3596
H 1.8413 1.2148 3.0935
C -2.3403 -1.8429 -1.3180
H -2.5563 -3.4268 1.2960
C 1.6835 -1.9008 -0.2046
H 1.2095 -2.8317 -0.5055
C 0.8134 -1.0908 0.7421
H 2.2732 1.4040 -1.0063
H -1.0150 -3.1389 -2.5811

Rotational constants (GHz): 0.524, 0.189, 0.186